## Calculated conformers of CC(=O)/N=C/C=C/S (isolated molecules, atoms numbered as in the SMILES, hydrogens last, ±0.1 kcal/mol)

conformer: shape, ΔE (kcal/mol)
1: C1-C2-N4-C5 -143°; N4-C5-C6-C7 -179°; C6-C7-S8-H15 0°, 0.00
2: C1-C2-N4-C5 144°; N4-C5-C6-C7 179°; C6-C7-S8-H15 -179°, 0.38
3: C1-C2-N4-C5 -145°; N4-C5-C6-C7 0°; C6-C7-S8-H15 0°, 2.07
4: C1-C2-N4-C5 -144°; N4-C5-C6-C7 -1°; C6-C7-S8-H15 178°, 2.31